**Isomers (computed, isolated molecules, 298.15 K)**

**C14H15N3O4S2 (±0.04 eV)**

isomer	enthalpy above the lowest of these (eV)
NS(=O)(=O)c1nccnc1S(=O)(=O)c1cccc2c1CCCC2	0.000
O=S(=O)(c1ccccc1)[C@H]1CC[C@H]2O[C@H]2[C@@H]1CSc1nnon1	2.813

**C8H9NO3S2 (±0.03 eV)**

isomer	enthalpy above the lowest of these (eV)
O=Cc1cccc(S(=O)(=O)NCS)c1	0.000
O=CCNS(=O)(=O)c1cccc(S)c1	0.050
CS(=O)(=O)[C@H]1C(=O)N[C@@H]1c1cccs1	0.126
O=C(Oc1nccs1)[C@H]1OCCCS1	0.140
CS(=O)(=O)[C@](O)(C#N)Cc1cccs1	0.347
CC(=O)/C(=C\c1ccns1)S(C)(=O)=O	0.500
CS(=O)(=O)/C=N/C(=O)Cc1cccs1	0.584
C[S@](=O)CC(=O)O/N=C\c1cccs1	1.751
O=[N+]([O-])CSSCOc1ccccc1	2.473

**C8H16O3S (±0.01 eV)**

isomer	enthalpy above the lowest of these (eV)
CC(C)(C)[C@H](O)/C=C/S(C)(=O)=O	0.000
CC(C)(C)[C@H](O)/C=C\S(C)(=O)=O	0.050